# Calculated enthalpies of homolysis (gas phase, 298.15 K, machine-learned potential, ±2 kJ/mol)

## CC(=O)C(C)(C)CCl

bond,radicals formed,enthalpy of homolysis (kJ/mol)
C-C,C[C](C)C(C)=O + [CH2]Cl,320
C-C,acetyl radical (C[C]=O) + C[C](C)CCl,323
C-C,C[C](CCl)C(C)=O + methyl radical ([CH3]),330
C-C,methyl radical ([CH3]) + CC(C)([C]=O)CCl,350
C-Cl,[CH2]C(C)(C)C(C)=O + chlorine atom ([Cl]),354
C-H,[CH2]C(=O)C(C)(C)CCl + hydrogen atom ([H]),402
C-H,CC(=O)C(C)(C)[CH]Cl + hydrogen atom ([H]),407
C-H,[CH2]C(C)(CCl)C(C)=O + hydrogen atom ([H]),425

## CC(=O)Nc1ncc(C(=O)O)cn1

bond,radicals formed,enthalpy of homolysis (kJ/mol)
C-C,methyl radical ([CH3]) + O=[C]Nc1ncc(C(=O)O)cn1,373
C-N,acetyl radical (C[C]=O) + [NH]c1ncc(C(=O)O)cn1,390
C-H,[CH2]C(=O)Nc1ncc(C(=O)O)cn1 + hydrogen atom ([H]),410
C-H,CC(=O)Nc1n[c]c(C(=O)O)cn1 + hydrogen atom ([H]),452
N-H,CC(=O)[N]c1ncc(C(=O)O)cn1 + hydrogen atom ([H]),454
C-C,CC(=O)Nc1nc[c]cn1 + O=[C]O,457
C-O,CC(=O)Nc1ncc([C]=O)cn1 + hydroxyl radical ([OH]),461
O-H,CC(=O)Nc1ncc(C([O])=O)cn1 + hydrogen atom ([H]),465
C-N,CC([NH])=O + O=C(O)c1cn[c]nc1,478

## C1CNCCC2CC2C1

bond,radicals formed,enthalpy of homolysis (kJ/mol)
C-H,[CH]1CCC2CC2CCN1 + hydrogen atom ([H]),384
C-H,[CH]1CC2CC2CCCN1 + hydrogen atom ([H]),386
N-H,C1C[N]CCC2CC2C1 + hydrogen atom ([H]),390
C-H,[CH]1CCNCCC2CC12 + hydrogen atom ([H]),407
C-H,[CH]1CNCCCC2CC12 + hydrogen atom ([H]),407
C-H,[CH]1CNCCC2CC2C1 + hydrogen atom ([H]),418
C-H,C1CNCCC2C[C]2C1 + hydrogen atom ([H]),439
C-H,C1CNCC[C]2CC2C1 + hydrogen atom ([H]),440
C-H,[CH]1C2CCCNCCC12 + hydrogen atom ([H]),453